## Calculated enthalpies of isomers of C10H10N2O3 (gas phase, 298.15 K, from a machine-learned potential, ±1 kJ/mol)

isomer: relative enthalpy (kJ/mol)
CO[C@H]1C(=O)NC(=O)[C@@H]1c1ccncc1: 0
CO[C@H]1C(=O)NC(=O)[C@H]1c1ccncc1: 7